A relaxed molecule: calculated positions (nm); atoms in the order of the SMILES, hydrogens last

# O=C(O)[C@H](NCCO)c1ccco1

24
O=C(O)[C@H](NCCO)c1ccco1
O -0.1283 0.0039 -0.2679
C -0.1029 -0.0864 -0.1930
O -0.1058 -0.2160 -0.2288
C -0.0597 -0.0695 -0.0485
N -0.1141 0.0557 0.0004
C -0.0654 0.0939 0.1324
C -0.1486 0.2103 0.1821
O -0.2854 0.1759 0.1887
C 0.0896 -0.0806 -0.0402
C 0.1735 -0.1700 0.0176
C 0.3062 -0.1214 -0.0060
C 0.2920 -0.0063 -0.0758
O 0.1604 0.0205 -0.0979
H -0.1288 -0.2182 -0.3226
H -0.1008 -0.1525 0.0092
H -0.0937 0.1280 -0.0678
H 0.0412 0.1202 0.1333
H -0.0795 0.0089 0.1995
H -0.1334 0.2967 0.1163
H -0.1174 0.2388 0.2823
H -0.3039 0.1283 0.1070
H 0.1444 -0.2593 0.0701
H 0.3990 -0.1659 0.0251
H 0.3615 0.0655 -0.1151